Wagon cut from magnesium oxide, Mg25O25, calculated

Root-mean-square spreads of the atoms along three axes (Å): as cut 4.8 × 3.0 × 1.8, relaxed 3.5 × 2.5 × 1.6

Energy released: 43.3 eV, ±2%